Bond strengths (calculated, gas phase, 298.15 K, machine-learned potential, ±2 kJ/mol)

**NC(=O)C1CCN(c2ccccc2)C(=O)C1**

bond: radicals formed, bond dissociation enthalpy (kJ/mol)
C-C: N[C]=O + O=C1C[CH]CCN1c1ccccc1, 355.9
C-H: NC(=O)C1C[CH]N(c2ccccc2)C(=O)C1 + [H], 379.4
C-H: NC(=O)[C]1CCN(c2ccccc2)C(=O)C1 + [H], 383.7
C-H: NC(=O)C1[CH]C(=O)N(c2ccccc2)CC1 + [H], 388.6
C-H: NC(=O)C1[CH]CN(c2ccccc2)C(=O)C1 + [H], 413.0
C-N: [NH2] + O=[C]C1CCN(c2ccccc2)C(=O)C1, 417.1
C-N: NC(=O)C1CC[N]C(=O)C1 + [c]1ccccc1, 435.0
C-H: NC(=O)C1CCN(c2[c]cccc2)C(=O)C1 + [H], 469.5
N-H: [NH]C(=O)C1CCN(c2ccccc2)C(=O)C1 + [H], 472.3
C-H: NC(=O)C1CCN(c2c[c]ccc2)C(=O)C1 + [H], 472.9
C-H: NC(=O)C1CCN(c2cc[c]cc2)C(=O)C1 + [H], 475.3

**CC(=O)CC=CC(=O)CC(C)C**

C-C: C[C]=O + [CH2]C=CC(=O)CC(C)C, 275.4
C-H: CC(=O)[CH]C=CC(=O)CC(C)C + [H], 337.4
C-C: [CH2]C(=O)C=CCC(C)=O + C[CH]C, 346.3
C-C: CC(=O)CC=C[C]=O + [CH2]C(C)C, 352.2
C-C: [CH3] + CC(C)CC(=O)C=CC[C]=O, 355.9
C-C: C[CH]CC(=O)C=CCC(C)=O + [CH3], 370.4
C-H: CC(=O)CC=CC(=O)[CH]C(C)C + [H], 385.2
C-C: [CH2]C(C)=O + [CH]=CC(=O)CC(C)C, 398.2
C-H: C[C](C)CC(=O)C=CCC(C)=O + [H], 403.3
C-C: [CH]=CCC(C)=O + CC(C)C[C]=O, 403.4
C-H: [CH2]C(=O)CC=CC(=O)CC(C)C + [H], 403.5
C-H: [CH2]C(C)CC(=O)C=CCC(C)=O + [H], 426.4
C-H: CC(=O)C[C]=CC(=O)CC(C)C + [H], 449.7
C-H: CC(=O)CC=[C]C(=O)CC(C)C + [H], 457.3

**CSCC(F)OC(F)(F)F**

C-S: [CH3] + FC(C[S])OC(F)(F)F, 312.1
C-S: C[S] + [CH2]C(F)OC(F)(F)F, 313.1
C-C: [CH2]SC + F[CH]OC(F)(F)F, 368.0
C-H: [CH2]SCC(F)OC(F)(F)F + [H], 396.3
C-H: CS[CH]C(F)OC(F)(F)F + [H], 396.7
C-O: CSCC([O])F + F[C](F)F, 415.4
C-H: CSC[C](F)OC(F)(F)F + [H], 424.4
C-O: CSC[CH]F + [O]C(F)(F)F, 429.8
C-F: CSC[CH]OC(F)(F)F + [F], 484.9
C-F: CSCC(F)O[C](F)F + [F], 535.5

**COC1CCN(C2CC2)CC1**

C-O: [CH3] + [O]C1CCN(C2CC2)CC1, 349.9
C-O: C[O] + [CH]1CCN(C2CC2)CC1, 362.7
C-N: COC1CC[N]CC1 + [CH]1CC1, 384.5
C-H: COC1C[CH]N(C2CC2)CC1 + [H], 387.2
C-H: CO[C]1CCN(C2CC2)CC1 + [H], 398.3
C-H: [CH2]OC1CCN(C2CC2)CC1 + [H], 399.0
C-H: COC1CCN([C]2CC2)CC1 + [H], 416.3
C-H: COC1[CH]CN(C2CC2)CC1 + [H], 423.7
C-H: COC1CCN(C2[CH]C2)CC1 + [H], 457.9

**C=CC1CCC(S(C)(=O)=O)C1**

C-S: C=CC1C[CH]CC1 + C[S](=O)=O, 296.1
C-S: C=CC1CCC([S](=O)=O)C1 + [CH3], 299.8
C-H: C=C[C]1CCC(S(C)(=O)=O)C1 + [H], 346.4
C-H: C=CC1C[CH]C(S(C)(=O)=O)C1 + [H], 404.1
C-H: C=CC1CC[C](S(C)(=O)=O)C1 + [H], 404.7
C-H: C=CC1[CH]C(S(C)(=O)=O)CC1 + [H], 406.7
C-H: C=CC1[CH]CC(S(C)(=O)=O)C1 + [H], 410.5
C-C: [CH]=C + CS(=O)(=O)C1C[CH]CC1, 415.2
C-H: [CH2]S(=O)(=O)C1CCC(C=C)C1 + [H], 437.1
C-H: C=[C]C1CCC(S(C)(=O)=O)C1 + [H], 453.3
C-H: [CH]=CC1CCC(S(C)(=O)=O)C1 + [H], 466.3

**CS(=O)(=O)c1ncno1**

C-S: [CH3] + O=[S](=O)c1ncno1, 320.5
C-S: C[S](=O)=O + [c]1ncno1, 328.6
C-H: [CH2]S(=O)(=O)c1ncno1 + [H], 441.0
C-H: CS(=O)(=O)c1n[c]no1 + [H], 501.6

**C=CCOC=CC(C)C**

C-O: [CH2]C=C + CC(C)C=C[O], 197.1
C-C: C=CCOC=C[CH]C + [CH3], 312.0
C-H: C=C[CH]OC=CC(C)C + [H], 342.5
C-H: C=CCOC=C[C](C)C + [H], 350.2
C-C: [CH]=C + [CH2]OC=CC(C)C, 411.4
C-C: [CH]=COCC=C + C[CH]C, 417.5
C-O: C=CC[O] + [CH]=CC(C)C, 419.4
C-H: [CH2]C(C)C=COCC=C + [H], 426.0
C-H: C=[C]COC=CC(C)C + [H], 457.9
C-H: C=CCO[C]=CC(C)C + [H], 458.0
C-H: C=CCOC=[C]C(C)C + [H], 459.5
C-H: [CH]=CCOC=CC(C)C + [H], 466.6

**NC(=O)C1CC1C=Cc1ccc(Cl)cc1**

C-H: NC(=O)C1C[C]1C=Cc1ccc(Cl)cc1 + [H], 388.1
C-Cl: NC(=O)C1CC1C=Cc1cc[c]cc1 + [Cl], 409.8
C-C: N[C]=O + Clc1ccc(C=CC2[CH]C2)cc1, 415.6
C-N: [NH2] + O=[C]C1CC1C=Cc1ccc(Cl)cc1, 418.3
C-H: NC(=O)C1CC1C=[C]c1ccc(Cl)cc1 + [H], 440.5
C-H: NC(=O)[C]1CC1C=Cc1ccc(Cl)cc1 + [H], 447.9
C-H: NC(=O)C1CC1[C]=Cc1ccc(Cl)cc1 + [H], 450.7
C-C: NC(=O)C1[CH]C1 + [CH]=Cc1ccc(Cl)cc1, 469.3
C-H: NC(=O)C1[CH]C1C=Cc1ccc(Cl)cc1 + [H], 469.6
N-H: [NH]C(=O)C1CC1C=Cc1ccc(Cl)cc1 + [H], 473.1
C-H: NC(=O)C1CC1C=Cc1[c]cc(Cl)cc1 + [H], 473.7
C-H: NC(=O)C1CC1C=Cc1c[c]c(Cl)cc1 + [H], 480.0
C-C: [CH]=CC1CC1C(N)=O + Clc1cc[c]cc1, 496.9